Computed positions (Å), displacements from the relaxed shape (Å), forces (kcal/mol/Å, ±0.2) and work on the way back, half of force times distance (kcal/mol), a distorted molecule. Atoms in the order of the SMILES, hydrogens last

## COc1cc([C@@H]2CO2)on1

17
positions, displacements, forces, work
C 3.484 0.333 -0.013 -0.025 -0.056 0.050 7.8 120.6 -39.5 4.5
O 2.511 -0.150 0.676 0.096 0.044 0.029 -191.2 -77.6 58.2 10.0
C 1.228 -0.087 0.088 -0.005 -0.023 0.041 10.1 22.7 -61.1 1.5
C -0.101 -0.595 0.618 -0.113 -0.025 0.042 172.7 95.2 -109.0 13.2
C -0.782 -0.181 -0.361 0.106 0.022 0.001 -208.6 37.4 -116.3 10.7
C -2.288 -0.352 -0.513 0.056 0.031 -0.048 -56.1 -19.9 44.6 2.9
C -3.314 0.258 0.583 -0.079 0.088 0.024 156.2 -137.9 -80.4 13.2
O -2.857 -1.293 0.506 0.054 -0.073 -0.028 -9.1 83.8 -24.8 3.0
O -0.309 0.511 -1.486 -0.016 0.052 -0.115 33.3 -58.9 94.6 7.2
N 1.057 0.467 -1.181 -0.022 -0.080 -0.079 61.9 -1.6 58.0 2.9
H 4.268 0.321 0.590 -0.115 0.098 0.032 89.2 -9.0 53.3 4.7
H 3.643 -0.123 -0.889 0.013 -0.031 0.143 16.5 -38.0 -79.4 5.0
H 3.270 1.401 -0.146 -0.070 -0.052 0.067 8.8 2.3 -18.3 1.0
H -0.095 -1.061 1.428 0.056 0.059 -0.054 -27.1 -90.6 151.5 7.5
H -2.711 -0.566 -1.544 0.015 -0.039 -0.075 17.6 11.5 30.8 1.2
H -4.225 0.466 0.311 0.032 0.059 0.016 -108.9 19.9 -26.5 1.4
H -2.746 0.667 1.298 0.052 -0.059 -0.079 27.1 40.0 64.2 3.0

Sum of the work: 93.1 kcal/mol. Energy above the relaxed shape: 95.1 kcal/mol